**Bond dissociation enthalpy by substituent (computed, isolated molecules, 298.15 K, ±2 kJ/mol)**

substituent,molecule,product,bond dissociation enthalpy (kJ/mol)
methoxycarbonyl,COC(=O)CN(C)C(=O)CF,[CH2]N(CC(=O)OC)C(=O)CF + [H],395
benzyl,CN(CCc1ccccc1)C(=O)CF,[CH2]N(CCc1ccccc1)C(=O)CF + [H],390
ethynyl,C#CCN(C)C(=O)CF,C#CCN([CH2])C(=O)CF + [H],395
acetyl,CC(=O)CN(C)C(=O)CF,[CH2]N(CC(C)=O)C(=O)CF + [H],395
carboxy,CN(CC(=O)O)C(=O)CF,[CH2]N(CC(=O)O)C(=O)CF + [H],395
nitro,CN(C[N+](=O)[O-])C(=O)CF,[CH2]N(C[N+](=O)[O-])C(=O)CF + [H],402
trifluoromethyl,CN(CC(F)(F)F)C(=O)CF,[CH2]N(CC(F)(F)F)C(=O)CF + [H],396
methylsulfonyl,CN(CS(C)(=O)=O)C(=O)CF,[CH2]N(CS(C)(=O)=O)C(=O)CF + [H],401